Electron affinities of radicals, calculated (gas phase, 298.15 K, ±3 kJ/mol)

| radical | anion | electron affinity (kJ/mol) |
| --- | --- | --- |
| [NH]Cc1nc2ccccc2cc1CCO | [NH-]Cc1nc2ccccc2cc1CCO | 149 |
| NCc1nc2ccccc2cc1CC[O] | NCc1nc2ccccc2cc1CC[O-] | 235 |
| NCc1nc(S(=O)(=O)Nc2ncc3ccc([O])cc3n2)c[nH]1 | NCc1nc(S(=O)(=O)Nc2ncc3ccc([O-])cc3n2)c[nH]1 | 333 |
| NCC1=NC(S(=O)(=O)Nc2ncc3ccc(O)cc3n2)=C[N]1 | NCc1nc(S(=O)(=O)Nc2ncc3ccc(O)cc3n2)c[n-]1 | 339 |
| NCc1nc(S(=O)(=O)[N]c2ncc3ccc(O)cc3n2)c[nH]1 | NCc1nc(S(=O)(=O)[N-]c2ncc3ccc(O)cc3n2)c[nH]1 | 350 |